# Bond lengths and angles (computed, isolated molecules, atoms numbered as in the SMILES, hydrogens last)

## C=C[C@@H](CN)OC/C=C\NC(C)=O

bond	length (Å)
C1=C2	1.331
C2-C3	1.497
C3-C4	1.525
C4-N5	1.453
C3-O6	1.424
O6-C7	1.419
C7-C8	1.494
C8=C9	1.337
C9-N10	1.391
N10-C11	1.369
C11-C12	1.508
C11=O13	1.216

angle	value (degrees)
C1-C2-C3	123.9
C2-C3-C4	111.8
C2-C3-O6	111.3
C4-C3-O6	105.7
C3-C4-N5	115.2
C3-O6-C7	113.3
O6-C7-C8	111.4
C7-C8-C9	128.8
C8-C9-N10	126.0
C9-N10-C11	122.1
N10-C11-C12	114.9
N10-C11-O13	122.8
C12-C11-O13	122.3

## CCC(=O)c1cccc(OC(C)=O)c1

bond	length (Å)
C1-C2	1.517
C2-C3	1.513
C3=O4	1.214
C3-C5	1.497
C5:C6	1.394
C6:C7	1.392
C7:C8	1.387
C8:C9	1.390
C9-O10	1.391
O10-C11	1.365
C11-C12	1.497
C11=O13	1.198
C9:C14	1.380
C14:C5	1.396

angle	value (degrees)
C1-C2-C3	112.6
C2-C3-O4	121.3
C2-C3-C5	118.4
O4-C3-C5	120.3
C3-C5-C6	122.6
C3-C5-C14	117.8
C6-C5-C14	119.6
C5-C6-C7	120.1
C6-C7-C8	120.5
C7-C8-C9	118.8
C8-C9-O10	120.9
C8-C9-C14	121.6
O10-C9-C14	117.4
C9-O10-C11	117.7

## COC(=O)[C@@H]1CC[C@@H]1C(C)(C)C

bond	length (Å)
C1-O2	1.431
O2-C3	1.348
C3=O4	1.206
C3-C5	1.501
C5-C6	1.545
C6-C7	1.543
C7-C8	1.543
C8-C9	1.529
C9-C10	1.528
C9-C11	1.528
C9-C12	1.530
C8-C5	1.571

angle	value (degrees)
C1-O2-C3	114.5
O2-C3-O4	122.8
O2-C3-C5	111.2
O4-C3-C5	126.0
C3-C5-C6	111.7
C3-C5-C8	115.4
C6-C5-C8	86.9
C5-C6-C7	89.2
C6-C7-C8	87.9
C7-C8-C9	122.4
C7-C8-C5	88.3
C9-C8-C5	125.3
C8-C9-C10	113.8
C8-C9-C11	108.9

## N[C@@H]1NC[C@@]2(Br)CCC[C@@]12OC[C@@H]1CCC[C@@H]1CC(F)(F)F

bond	length (Å)
N1-C2	1.446
C2-N3	1.463
N3-C4	1.460
C4-C5	1.532
C5-Br6	1.956
C5-C7	1.521
C7-C8	1.545
C8-C9	1.547
C9-C10	1.544
C10-O11	1.406
O11-C12	1.418
C12-C13	1.512
C13-C14	1.537
C14-C15	1.547
C15-C16	1.538
C16-C17	1.533
C17-C18	1.528
C18-C19	1.503
C19-F20	1.341
C19-F21	1.341
C19-F22	1.342
C10-C2	1.549
C17-C13	1.539
C10-C5	1.544

angle	value (degrees)
N1-C2-N3	110.2
N1-C2-C10	116.7
N3-C2-C10	104.0
C2-N3-C4	110.6
N3-C4-C5	107.6
C4-C5-Br6	109.8
C4-C5-C7	113.2
C4-C5-C10	100.8
Br6-C5-C7	112.0
Br6-C5-C10	113.1
C7-C5-C10	107.5
C5-C7-C8	103.7
C7-C8-C9	106.5
C8-C9-C10	108.1

## N[C@@H]1NC[C@@]2(Br)CCC[C@@]12OC[C@H]1CCC[C@@H]1CC(F)(F)F

bond	length (Å)
N1-C2	1.436
C2-N3	1.466
N3-C4	1.454
C4-C5	1.543
C5-Br6	1.952
C5-C7	1.526
C7-C8	1.529
C8-C9	1.528
C9-C10	1.531
C10-O11	1.412
O11-C12	1.424
C12-C13	1.515
C13-C14	1.547
C14-C15	1.534
C15-C16	1.524
C16-C17	1.530
C17-C18	1.525
C18-C19	1.500
C19-F20	1.349
C19-F21	1.341
C19-F22	1.338
C10-C2	1.560
C17-C13	1.545
C10-C5	1.575

angle	value (degrees)
N1-C2-N3	115.0
N1-C2-C10	112.6
N3-C2-C10	106.8
C2-N3-C4	102.6
N3-C4-C5	107.2
C4-C5-Br6	108.4
C4-C5-C7	114.0
C4-C5-C10	104.0
Br6-C5-C7	110.9
Br6-C5-C10	113.2
C7-C5-C10	106.3
C5-C7-C8	103.0
C7-C8-C9	102.4
C8-C9-C10	104.3

## mercaptocyclohexane, SC1CCCCC1

bond	length (Å)
S1-C2	1.818
C2-C3	1.524
C3-C4	1.527
C4-C5	1.524
C5-C6	1.524
C6-C7	1.527
C7-C2	1.525

angle	value (degrees)
S1-C2-C3	112.1
S1-C2-C7	112.1
C3-C2-C7	111.3
C2-C3-C4	111.2
C3-C4-C5	111.1
C4-C5-C6	110.7
C5-C6-C7	111.1
C6-C7-C2	111.2